## Computed bonds broken and formed (gas phase, 298.15 K, bond dissociation enthalpies in kcal/mol, ±0.5 kcal/mol)

c1cc(C2CC2)no1 + chlorine (ClCl) -> chlorocyclopropane (ClC1CC1) + Clc1ccon1; broken C-C in c1cc(C2CC2)no1 118.9, Cl-Cl in chlorine (ClCl) 57.8; formed C-Cl in chlorocyclopropane (ClC1CC1) 91.7, C-Cl in Clc1ccon1 97.9; ΔH 176.7 - 189.6 = -12.9 kcal/mol